**Calculated bond strengths (gas phase, 298.15 K, ±2 kJ/mol)**

O=C(C[N+](=O)[O-])OCC(F)(F)F

bond: radicals formed; bond dissociation enthalpy (kJ/mol)
C-F: O=C(C[N+](=O)[O-])OC[C](F)F + [F]; 529.0
C-H: O=C(C[N+](=O)[O-])O[CH]C(F)(F)F + [H]; 423.0
C-H: O=C([CH][N+](=O)[O-])OCC(F)(F)F + [H]; 415.7
C-O: O=[C]C[N+](=O)[O-] + [O]CC(F)(F)F; 413.5
C-C: [CH2]OC(=O)C[N+](=O)[O-] + F[C](F)F; 401.7
C-O: [O]C(=O)C[N+](=O)[O-] + [CH2]C(F)(F)F; 376.9
C-C: O=[C]OCC(F)(F)F + [CH2][N+](=O)[O-]; 370.3
C-N: [CH2]C(=O)OCC(F)(F)F + O=[N+][O-]; 212.2

CSCOC(=O)c1cccc(C(=O)O)c1

C-H: CSCOC(=O)c1[c]c(C(=O)O)ccc1 + [H]; 479.5
C-H: CSCOC(=O)c1cc[c]c(C(=O)O)c1 + [H]; 479.1
C-H: CSCOC(=O)c1[c]ccc(C(=O)O)c1 + [H]; 478.0
C-H: CSCOC(=O)c1c[c]cc(C(=O)O)c1 + [H]; 474.9
C-O: CSCOC(=O)c1cccc([C]=O)c1 + [OH]; 458.7
O-H: CSCOC(=O)c1cccc(C([O])=O)c1 + [H]; 458.6
C-C: CSCO[C]=O + O=C(O)c1c[c]ccc1; 449.5
C-C: CSCOC(=O)c1c[c]ccc1 + O=[C]O; 445.9
C-O: CSC[O] + O=[C]c1cccc(C(=O)O)c1; 409.9
C-H: [CH2]SCOC(=O)c1cccc(C(=O)O)c1 + [H]; 396.8
C-H: CS[CH]OC(=O)c1cccc(C(=O)O)c1 + [H]; 394.0
C-O: [CH2]SC + [O]C(=O)c1cccc(C(=O)O)c1; 341.3
C-S: [CH3] + O=C(O)c1cccc(C(=O)OC[S])c1; 308.3
C-S: C[S] + [CH2]OC(=O)c1cccc(C(=O)O)c1; 301.0